Conformers, calculated (gas phase, atoms numbered as in the SMILES, hydrogens last, ±0.4 kJ/mol):

**CP(C)/C=C\S(C)(=O)=O**

| conformer | shape | energy above the lowest (kJ/mol) |
| --- | --- | --- |
| 1 | C1-P2-C4-C5 -169°; C4-C5-S6-C7 77° | 0.0 |
| 2 | C1-P2-C4-C5 62°; C4-C5-S6-C7 -103° | 6.2 |
| 3 | C1-P2-C4-C5 30°; C4-C5-S6-C7 -92° | 24.3 |

**CP(C)/C=C/[S@@](C)=O**

| conformer | shape | energy above the lowest (kJ/mol) |
| --- | --- | --- |
| 1 | C1-P2-C4-C5 132°; C4-C5-S6-C7 -118° | 0.0 |
| 2 | C1-P2-C4-C5 123°; C4-C5-S6-C7 121° | 6.9 |
| 3 | C1-P2-C4-C5 130°; C4-C5-S6-C7 119° | 9.0 |

**CP(C)/C=C\[S@@](C)=O**

| conformer | shape | energy above the lowest (kJ/mol) |
| --- | --- | --- |
| 1 | C1-P2-C4-C5 -129°; C4-C5-S6-C7 90° | 0.0 |
| 2 | C1-P2-C4-C5 68°; C4-C5-S6-C7 124° | 0.4 |
| 3 | C1-P2-C4-C5 -173°; C4-C5-S6-C7 116° | 1.3 |
| 4 | C1-P2-C4-C5 175°; C4-C5-S6-C7 -93° | 1.5 |
| 5 | C1-P2-C4-C5 60°; C4-C5-S6-C7 112° | 14.2 |

**CP(C)/C=C/c1ccc(Cl)cc1**

| conformer | shape | energy above the lowest (kJ/mol) |
| --- | --- | --- |
| 1 | C1-P2-C4-C5 -131°; C4-C5-C6-C7 -174° | 0.0 |
| 2 | C1-P2-C4-C5 121°; C4-C5-C6-C7 168° | 1.1 |

**CP(C)/C=C\c1ccc(Cl)cc1**

| conformer | shape | energy above the lowest (kJ/mol) |
| --- | --- | --- |
| 1 | C1-P2-C4-C5 161°; C4-C5-C6-C7 28° | 0.0 |
| 2 | C1-P2-C4-C5 159°; C4-C5-C6-C7 32° | 0.1 |
| 3 | C1-P2-C4-C5 -155°; C4-C5-C6-C7 -28° | 2.2 |

**CP(C)/C=C/c1ccc([N+](=O)[O-])cc1**

| conformer | shape | energy above the lowest (kJ/mol) |
| --- | --- | --- |
| 1 | C1-P2-C4-C5 -21°; C4-C5-C6-C7 15°; C8-C9-N10-O11 180° | 0.0 |
| 2 | C1-P2-C4-C5 -130°; C4-C5-C6-C7 -173°; C8-C9-N10-O11 -179° | 0.3 |